Reaction thermochemistry (computed, gas phase, 298.15 K, from a machine-learned potential, ±4 kJ/mol):

reaction                                                                                type                               heat of reaction (kJ/mol)
CC(C)(C)C(NC(=O)c1ccccc1)C(C)(C)C + C -> CC(C)C + CC(NC(=O)c1ccccc1)C(C)(C)C            exchange of groups with methane    -11.7
CC(C)(C)C(NC(=O)c1ccccc1)C(C)(C)C + O -> CC(C)(C)C(N)C(C)(C)C + O=C(O)c1ccccc1          hydrolysis of the C(=O)-N bond     31.6
CC(C)(C)C(NC(=O)c1ccccc1)C(F)(F)F + C -> CC + CC(C)C(NC(=O)c1ccccc1)C(F)(F)F            exchange of groups with methane    11.5
CC(C)(C)C(NC(=O)c1ccccc1)C(F)(F)F + ClCl -> CC(C)(C)C(NC(=O)c1ccc(Cl)cc1)C(F)(F)F + Cl  chlorination of the aromatic ring  -121.7